## Computed bond lengths and angles (gas phase, atoms numbered as in the SMILES, hydrogens last)

### CC(=O)NCNS(=O)(=O)CS(C)(=O)=O

| bond | length (Å) |
| --- | --- |
| C1-C2 | 1.505 |
| C2=O3 | 1.223 |
| C2-N4 | 1.359 |
| N4-C5 | 1.439 |
| C5-N6 | 1.456 |
| N6-S7 | 1.601 |
| S7=O8 | 1.424 |
| S7=O9 | 1.427 |
| S7-C10 | 1.801 |
| C10-S11 | 1.788 |
| S11-C12 | 1.758 |
| S11=O13 | 1.437 |
| S11=O14 | 1.431 |
| C1-H15 | 1.089 |
| C1-H16 | 1.088 |
| C1-H17 | 1.086 |
| N4-H18 | 1.006 |
| C5-H19 | 1.086 |
| C5-H20 | 1.085 |
| N6-H21 | 1.011 |
| C10-H22 | 1.089 |
| C10-H23 | 1.089 |
| C12-H24 | 1.086 |
| C12-H25 | 1.085 |
| C12-H26 | 1.088 |

| angle | value (degrees) |
| --- | --- |
| C1-C2-O3 | 122.8 |
| C1-C2-N4 | 116.0 |
| O3-C2-N4 | 121.1 |
| C2-N4-C5 | 118.8 |
| N4-C5-N6 | 113.6 |
| C5-N6-S7 | 124.7 |
| N6-S7-O8 | 106.7 |
| N6-S7-O9 | 108.2 |
| N6-S7-C10 | 109.1 |
| O8-S7-O9 | 122.2 |
| O8-S7-C10 | 103.6 |
| O9-S7-C10 | 106.4 |
| S7-C10-S11 | 118.8 |
| C10-S11-C12 | 104.9 |

### O=C[C@@H](/C=C\C(F)(F)F)[N+](=O)[O-]

| bond | length (Å) |
| --- | --- |
| O1=C2 | 1.197 |
| C2-C3 | 1.534 |
| C3-C4 | 1.495 |
| C4=C5 | 1.331 |
| C5-C6 | 1.498 |
| C6-F7 | 1.330 |
| C6-F8 | 1.339 |
| C6-F9 | 1.345 |
| C3-N10 | 1.500 |
| N10=O11 | 1.217 |
| N10-O12 | 1.218 |
| C2-H13 | 1.100 |
| C3-H14 | 1.087 |
| C4-H15 | 1.081 |
| C5-H16 | 1.079 |

| angle | value (degrees) |
| --- | --- |
| O1-C2-C3 | 123.5 |
| C2-C3-C4 | 110.1 |
| C2-C3-N10 | 107.5 |
| C4-C3-N10 | 111.4 |
| C3-C4-C5 | 124.9 |
| C4-C5-C6 | 123.9 |
| C5-C6-F7 | 110.9 |
| C5-C6-F8 | 112.0 |
| C5-C6-F9 | 112.1 |
| F7-C6-F8 | 107.7 |
| F7-C6-F9 | 107.4 |
| F8-C6-F9 | 106.5 |
| C3-N10-O11 | 115.8 |
| C3-N10-O12 | 117.9 |